**Computed conformers (isolated molecules, atoms numbered as in the SMILES, hydrogens last, ±0.1 kcal/mol)**

Cc1[nH]c(CC(=O)O)nc1C(C)(C)/N=C\c1nnoc1S(N)(=O)=O

| conformer | shape | relative energy (kcal/mol) |
| --- | --- | --- |
| 1 | N3-C4-C5-C6 -43°; C4-C5-C6-O7 -160°; C5-C6-O8-H31 180°; N9-C10-C11-C12 59°; C10-C11-N14-C15 -36°; hydrogen bond N22-H···N9 1.94 Å | 0.00 |
| 2 | N3-C4-C5-C6 125°; C4-C5-C6-O7 -151°; C5-C6-O8-H31 -7°; N9-C10-C11-C12 178°; C10-C11-N14-C15 -37°; hydrogen bond O8-H···N9 1.89 Å; hydrogen bond N22-H···N9 2.05 Å | 1.31 |
| 3 | N3-C4-C5-C6 160°; C4-C5-C6-O7 -162°; C5-C6-O8-H31 -9°; N9-C10-C11-C12 -124°; C10-C11-N14-C15 -39°; hydrogen bond O8-H···N9 1.75 Å | 2.34 |
| 4 | N3-C4-C5-C6 -153°; C4-C5-C6-O7 159°; C5-C6-O8-H31 7°; N9-C10-C11-C12 -126°; C10-C11-N14-C15 -38°; hydrogen bond O8-H···N9 1.76 Å | 2.75 |
| 5 | N3-C4-C5-C6 -47°; C4-C5-C6-O7 -122°; C5-C6-O8-H31 179°; N9-C10-C11-C12 -121°; C10-C11-N14-C15 -99°; hydrogen bond N22-H···N9 1.90 Å | 3.38 |

C[Si](C)(C)C/C(O)=C/CC#N

| conformer | shape | relative energy (kcal/mol) |
| --- | --- | --- |
| 1 | C1-Si2-C5-C6 -63°; Si2-C5-C6-O7 -78°; C5-C6-O7-H23 2°; C6-C8-C9-C10 111° | 0.00 |
| 2 | C1-Si2-C5-C6 178°; Si2-C5-C6-O7 -79°; C5-C6-O7-H23 -1°; C6-C8-C9-C10 100° | 0.05 |
| 3 | C1-Si2-C5-C6 -77°; Si2-C5-C6-O7 65°; C5-C6-O7-H23 167°; C6-C8-C9-C10 36° | 0.14 |
| 4 | C1-Si2-C5-C6 -57°; Si2-C5-C6-O7 -73°; C5-C6-O7-H23 180°; C6-C8-C9-C10 -1°; hydrogen bond O7-H···N11 2.21 Å | 0.23 |
| 5 | C1-Si2-C5-C6 -59°; Si2-C5-C6-O7 75°; C5-C6-O7-H23 5°; C6-C8-C9-C10 131° | 0.44 |

C[Si](C)(C)C/C(O)=C\CC#N

| conformer | shape | relative energy (kcal/mol) |
| --- | --- | --- |
| 1 | C1-Si2-C5-C6 -70°; Si2-C5-C6-O7 -85°; C5-C6-O7-H23 176°; C6-C8-C9-C10 -121° | 0.00 |
| 2 | C1-Si2-C5-C6 -66°; Si2-C5-C6-O7 -84°; C5-C6-O7-H23 177°; C6-C8-C9-C10 -120° | 0.03 |
| 3 | C1-Si2-C5-C6 -67°; Si2-C5-C6-O7 -85°; C5-C6-O7-H23 179°; C6-C8-C9-C10 115° | 0.33 |

C#C[C@H]1CO[C@@H](C#C)C1

| conformer | shape | relative energy (kcal/mol) |
| --- | --- | --- |
| 1 | differs in other angles | 0.00 |
| 2 | differs in other angles | 1.81 |

17
C#C[C@H]1CO[C@@H](C#C)C1 conformer 1, 0.00 kcal/mol
C 1.0722 -3.0163 -0.7469
C 0.4857 -1.9699 -0.8632
C -0.2359 -0.7101 -0.9787
C -1.3316 -0.5242 0.0722
O -1.5929 0.8662 0.0346
C -0.3210 1.5101 0.0015
C 0.1557 1.8022 1.3592
C 0.5562 2.0240 2.4741
C 0.6326 0.5434 -0.7467
H 1.5889 -3.9384 -0.6516
H -0.7011 -0.6518 -1.9628
H -2.2542 -1.0485 -0.1579
H -0.9684 -0.8304 1.0584
H -0.4615 2.4454 -0.5359
H 0.8984 2.2250 3.4587
H 1.4955 0.3029 -0.1323
H 0.9813 0.9704 -1.6828

17
C#C[C@H]1CO[C@@H](C#C)C1 conformer 2, 1.81 kcal/mol
C 2.1874 -1.6680 -0.1515
C 1.6888 -0.5713 -0.1296
C 1.0790 0.7562 -0.1025
C 0.3101 1.0607 -1.3868
O -0.9335 0.3956 -1.2443
C -1.2932 0.3683 0.1398
C -1.7157 -0.9835 0.5087
C -2.0820 -2.0808 0.8446
C -0.0581 0.8611 0.9241
H 2.6195 -2.6372 -0.1713
H 1.8493 1.5040 0.0835
H 0.1623 2.1422 -1.4778
H 0.7899 0.6814 -2.2843
H -2.1349 1.0461 0.2975
H -2.3954 -3.0544 1.1282
H -0.1941 1.9049 1.2022
H 0.1206 0.2748 1.8197

Cc1ccc(C[C@H](S)C=O)cc1

| conformer | shape | relative energy (kcal/mol) |
| --- | --- | --- |
| 1 | C4-C5-C6-C7 84°; C5-C6-C7-S8 -167°; C6-C7-S8-H21 -64°; C6-C7-C9-O10 21° | 0.00 |
| 2 | C4-C5-C6-C7 84°; C5-C6-C7-S8 52°; C6-C7-S8-H21 -57°; C6-C7-C9-O10 -10° | 0.45 |
| 3 | C4-C5-C6-C7 -80°; C5-C6-C7-S8 -67°; C6-C7-S8-H21 -66°; C6-C7-C9-O10 10° | 0.72 |
| 4 | C4-C5-C6-C7 -103°; C5-C6-C7-S8 -180°; C6-C7-S8-H21 177°; C6-C7-C9-O10 -135° | 0.92 |
| 5 | C4-C5-C6-C7 -74°; C5-C6-C7-S8 -66°; C6-C7-S8-H21 67°; C6-C7-C9-O10 -2° | 1.69 |

CC(=O)O/C=C(/C)c1ccncc1

| conformer | shape | relative energy (kcal/mol) |
| --- | --- | --- |
| 1 | C1-C2-O4-C5 179°; C2-O4-C5-C6 -176°; C5-C6-C8-C9 -30° | 0.00 |
| 2 | C1-C2-O4-C5 -177°; C2-O4-C5-C6 -179°; C5-C6-C8-C9 17° | 0.15 |
| 3 | C1-C2-O4-C5 -10°; C2-O4-C5-C6 -73°; C5-C6-C8-C9 -34° | 6.22 |